# Calculated reaction enthalpies from bond strengths (isolated molecules, 298.15 K, bond dissociation enthalpies in kJ/mol, from a machine-learned potential, ±3 kJ/mol)

C#Cc1cccc2ccc(CO)cc12 + CCl (chloromethane) -> C#Cc1cccc2ccc(C)cc12 + OCCl
Broken: C-C in C#Cc1cccc2ccc(CO)cc12 417.5, C-Cl in CCl (chloromethane) 349.7
Formed: C-C in C#Cc1cccc2ccc(C)cc12 434.1, C-Cl in OCCl 348.1
ΔH = 767.2 - 782.2 = -15.0 kJ/mol